Calculated geometry and vibrations of CC(=O)OCN(C)[N+](=O)[O-], C4H8N2O4 (isolated molecules, Å, at the energy minimum)

18
CC(=O)OCN(C)[N+](=O)[O-]
N 2.1102 1.1299 0.2371
H 0.1392 1.3363 1.8430
H 1.0678 1.9060 -2.1082
H 0.7173 0.1871 -1.8668
C -1.2586 -1.0340 0.2521
H -0.5717 1.3859 -1.6490
O 2.3701 1.0302 1.4228
H -1.9586 -2.9818 -0.2037
O -1.9858 -0.4340 -0.4951
C -0.1783 0.9831 0.8725
N 0.7844 1.3726 -0.1111
H -1.1337 1.4020 0.5760
H -1.6325 -2.6901 1.5195
O 2.9079 1.0805 -0.6816
C -1.2869 -2.5093 0.5034
C 0.4894 1.1974 -1.5273
O -0.2959 -0.4408 0.9985
H -0.2844 -2.9210 0.4178

Vibrational wavenumbers, cm⁻¹: 39, 58, 73, 95, 121, 170, 221, 234, 350, 387, 462, 515, 597, 606, 651, 687, 792, 851, 880, 978, 1001, 1046, 1066, 1074, 1154, 1234, 1254, 1315, 1345, 1383, 1408, 1434, 1461, 1480, 1484, 1488, 1496, 1522, 1631, 1805, 3056, 3069, 3134, 3145, 3148, 3185, 3187, 3216
Zero-point energy: 87.2 kcal/mol
Entropy at 298.15 K (vibrations below 60 cm^-1 counted as 60): 430.3 J/(mol K)
Rotational constants (GHz): 2.536, 0.840, 0.757